**Conformers of C[C@H](C1CCCCC1)[C@@H]1C[C@H](CN)[C@@H](NCCN)CN1 (computed, gas phase, atoms numbered as in the SMILES, hydrogens last, ±0.4 kJ/mol)**

conformer: shape | ΔE (kJ/mol)
1: C1-C2-C3-C4 -178°; C1-C2-C9-C10 64°; C10-C11-C12-N13 159°; C11-C12-N13-H42 68°; C11-C14-N15-C16 -177°; hydrogen bond N13-H···N15 2.26 Å | 0.0
2: C1-C2-C3-C4 -61°; C1-C2-C9-C10 -71°; C10-C11-C12-N13 57°; C11-C12-N13-H42 64°; C11-C14-N15-C16 -82° | 0.0
3: C1-C2-C3-C4 -178°; C1-C2-C9-C10 66°; C10-C11-C12-N13 66°; C11-C12-N13-H42 -60°; C11-C14-N15-C16 -162° | 4.7
4: C1-C2-C3-C4 58°; C1-C2-C9-C10 179°; C10-C11-C12-N13 -72°; C11-C12-N13-H42 167°; C11-C14-N15-C16 -174° | 8.4
5: C1-C2-C3-C4 57°; C1-C2-C9-C10 69°; C10-C11-C12-N13 166°; C11-C12-N13-H42 54°; C11-C14-N15-C16 70°; hydrogen bond N13-H···N15 2.23 Å | 9.1